Conformers (computed, gas phase, atoms numbered as in the SMILES, hydrogens last, machine-learned potential, ±0.4 kJ/mol):

**CO[C@@]12OC[C@@H](Oc3ccccc3)[C@@H]1CCS2**

conformer  shape                                                  relative energy (kJ/mol)
1          C1-O2-C3-O4 55°; C5-C6-O7-C8 -178°; C6-O7-C8-C9 -173°  0.00
2          C1-O2-C3-O4 64°; C5-C6-O7-C8 -81°; C6-O7-C8-C9 3°      5.17
3          C1-O2-C3-O4 61°; C5-C6-O7-C8 -173°; C6-O7-C8-C9 -175°  5.52
4          C1-O2-C3-O4 60°; C5-C6-O7-C8 -169°; C6-O7-C8-C9 -179°  5.88
5          C1-O2-C3-O4 58°; C5-C6-O7-C8 -74°; C6-O7-C8-C9 177°    8.49

**CO[C@@]12OC[C@@H](Oc3ccccc3)[C@H]1CCS2**

conformer  shape                                                relative energy (kJ/mol)
1          C1-O2-C3-O4 61°; C5-C6-O7-C8 -167°; C6-O7-C8-C9 0°   0.00
2          C1-O2-C3-O4 61°; C5-C6-O7-C8 -168°; C6-O7-C8-C9 3°   0.01
3          C1-O2-C3-O4 61°; C5-C6-O7-C8 -71°; C6-O7-C8-C9 179°  0.78

**CO[C@@]12OC[C@H](Oc3ccccc3)[C@@H]1CCS2**

conformer  shape                                                  relative energy (kJ/mol)
1          C1-O2-C3-O4 64°; C5-C6-O7-C8 77°; C6-O7-C8-C9 1°       0.00
2          C1-O2-C3-O4 62°; C5-C6-O7-C8 169°; C6-O7-C8-C9 -178°   0.85
3          C1-O2-C3-O4 62°; C5-C6-O7-C8 74°; C6-O7-C8-C9 -3°      3.44
4          C1-O2-C3-O4 -47°; C5-C6-O7-C8 161°; C6-O7-C8-C9 -170°  7.81

**C[C@@H]1CSCN[C@@H]1CCCc1cnccn1**

conformer  shape                                                                                                             relative energy (kJ/mol)
1          N6-C7-C8-C9 48°; C7-C8-C9-C10 178°; C8-C9-C10-C11 59°; C9-C10-C11-C12 -118°; C1 on C2 equatorial; C8 on C7 axial  0.00
2          N6-C7-C8-C9 46°; C7-C8-C9-C10 56°; C8-C9-C10-C11 178°; C9-C10-C11-C12 96°; C1 on C2 equatorial; C8 on C7 axial    1.03
3          N6-C7-C8-C9 47°; C7-C8-C9-C10 55°; C8-C9-C10-C11 175°; C9-C10-C11-C12 86°; C1 on C2 equatorial; C8 on C7 axial    1.36
4          N6-C7-C8-C9 82°; C7-C8-C9-C10 -65°; C8-C9-C10-C11 -60°; C9-C10-C11-C12 127°; C1 on C2 equatorial; C8 on C7 axial  2.49
5          N6-C7-C8-C9 57°; C7-C8-C9-C10 -92°; C8-C9-C10-C11 -64°; C9-C10-C11-C12 -85°; C1 on C2 equatorial; C8 on C7 axial  3.42

**C[C@@H]1CSCN[C@H]1CCCc1cnccn1**

conformer  shape                                                                                                                                                  relative energy (kJ/mol)
1          N6-C7-C8-C9 66°; C7-C8-C9-C10 -72°; C8-C9-C10-C11 -61°; C9-C10-C11-C12 -90°; C1 on C2 equatorial; C8 on C7 equatorial                                  0.00
2          N6-C7-C8-C9 50°; C7-C8-C9-C10 74°; C8-C9-C10-C11 -85°; C9-C10-C11-C12 155°; C1 on C2 equatorial; C8 on C7 equatorial; hydrogen bond N6-H···N16 2.24 Å  0.75
3          N6-C7-C8-C9 -50°; C7-C8-C9-C10 -75°; C8-C9-C10-C11 65°; C9-C10-C11-C12 61°; C1 on C2 axial; C8 on C7 axial                                             2.49
4          N6-C7-C8-C9 69°; C7-C8-C9-C10 -173°; C8-C9-C10-C11 -174°; C9-C10-C11-C12 -105°; C1 on C2 equatorial; C8 on C7 equatorial                               3.21
5          N6-C7-C8-C9 66°; C7-C8-C9-C10 -173°; C8-C9-C10-C11 63°; C9-C10-C11-C12 76°; C1 on C2 equatorial; C8 on C7 equatorial                                   3.93

**OB(O)[C@@H]1C[C@@H](O)C[C@@H]1COc1ccccn1**

conformer  shape                                                                                           relative energy (kJ/mol)
1          H18-O1-B2-O3 -179°; O1-B2-O3-H19 -4°; O1-B2-C4-C5 -138°; C5-C6-O7-H24 175°; C8-C9-C10-O11 179°  0.00
2          H18-O1-B2-O3 4°; O1-B2-O3-H19 -6°; O1-B2-C4-C5 -143°; C5-C6-O7-H24 173°; C8-C9-C10-O11 -180°    16.54
3          H18-O1-B2-O3 4°; O1-B2-O3-H19 -7°; O1-B2-C4-C5 -141°; C5-C6-O7-H24 54°; C8-C9-C10-O11 -179°     17.74
4          H18-O1-B2-O3 -7°; O1-B2-O3-H19 24°; O1-B2-C4-C5 29°; C5-C6-O7-H24 174°; C8-C9-C10-O11 -180°     20.58